## Computed electron affinities of radicals (isolated molecules, 298.15 K, machine-learned potential, ±3 kJ/mol)

radical: anion; electron affinity (kJ/mol)
[CH2]C(=O)Oc1cccc(C(=O)O)c1CC: [CH2-]C(=O)Oc1cccc(C(=O)O)c1CC; 228.4
[CH2]S(=O)(=O)c1cccc([N+](=O)[O-])c1CC: [CH2-]S(=O)(=O)c1cccc([N+](=O)[O-])c1CC; 271.4
CCc1cccc(C([NH])=O)c1C(N)=O: CCc1cccc(C([NH-])=O)c1C(N)=O; 342.4
CCc1cccc(C(N)=O)c1C([NH])=O: CCc1cccc(C(N)=O)c1C([NH-])=O; 350.2
CCc1c(OC(C)=O)cccc1C([O])=O: CCc1c(OC(C)=O)cccc1C(=O)[O-]; 359.8